Enthalpies of homolysis, calculated (gas phase, 298.15 K, ±0.02 eV):

C=CCC(=O)CC=C

bond  radicals formed                         enthalpy of homolysis (eV)
C-C   allyl radical, [CH2]C=C + C=CC[C]=O     2.968
C-H   C=C[CH]C(=O)CC=C + hydrogen atom, [H]   3.485
C-C   vinyl radical, [CH]=C + [CH2]C(=O)CC=C  4.082
C-H   C=[C]CC(=O)CC=C + hydrogen atom, [H]    4.677
C-H   [CH]=CCC(=O)CC=C + hydrogen atom, [H]   4.813

CCc1csc(OC)n1

bond  radicals formed                           enthalpy of homolysis (eV)
C-O   CCc1csc([O])n1 + methyl radical, [CH3]    2.462
C-C   methyl radical, [CH3] + [CH2]c1csc(OC)n1  3.345
C-H   C[CH]c1csc(OC)n1 + hydrogen atom, [H]     3.755
C-H   [CH2]Oc1nc(CC)cs1 + hydrogen atom, [H]    4.305
C-H   [CH2]Cc1csc(OC)n1 + hydrogen atom, [H]    4.419
C-O   CCc1cs[c]n1 + methoxy radical, C[O]       4.504
C-C   ethyl radical, [CH2]C + COc1n[c]cs1       4.594
C-H   CCc1[c]sc(OC)n1 + hydrogen atom, [H]      5.134

C#CCNCCl

bond  radicals formed                   enthalpy of homolysis (eV)
C-N   C#C[CH2] + [NH]CCl                3.203
C-Cl  C#CCN[CH2] + chlorine atom, [Cl]  3.551
C-H   C#C[CH]NCCl + hydrogen atom, [H]  3.592
C-N   C#CC[NH] + [CH2]Cl                3.755
C-H   C#CCN[CH]Cl + hydrogen atom, [H]  4.194
N-H   C#CC[N]CCl + hydrogen atom, [H]   4.370
C-C   [C]#C + [CH2]NCCl                 5.086
C-H   [C]#CCNCCl + hydrogen atom, [H]   5.788

NCn1ncnn1

bond  radicals formed                      enthalpy of homolysis (eV)
C-N   amino radical, [NH2] + [CH2]n1ncnn1  3.671
C-H   N[CH]n1ncnn1 + hydrogen atom, [H]    3.894
C-N   [CH2]N + C1=N[N]N=N1                 4.279
N-H   [NH]Cn1ncnn1 + hydrogen atom, [H]    4.530
C-H   NCn1n[c]nn1 + hydrogen atom, [H]     5.253

C#CCOCNC(C)=O

bond  radicals formed                         enthalpy of homolysis (eV)
C-O   C#C[CH2] + CC(=O)NC[O]                  3.128
C-O   C#CC[O] + [CH2]NC(C)=O                  3.609
C-H   C#C[CH]OCNC(C)=O + hydrogen atom, [H]   3.673
C-C   C#CCOCN[C]=O + methyl radical, [CH3]    3.846
C-H   C#CCO[CH]NC(C)=O + hydrogen atom, [H]   4.132
C-N   C#CCOC[NH] + acetyl radical, C[C]=O     4.145
C-N   C#CCO[CH2] + CC([NH])=O                 4.163
C-H   C#CCOCNC([CH2])=O + hydrogen atom, [H]  4.268
N-H   C#CCOC[N]C(C)=O + hydrogen atom, [H]    4.682
C-C   [C]#C + [CH2]OCNC(C)=O                  5.226
C-H   [C]#CCOCNC(C)=O + hydrogen atom, [H]    5.789

C=CCOCC(C)=O

bond  radicals formed                        enthalpy of homolysis (eV)
C-O   allyl radical, [CH2]C=C + CC(=O)C[O]   3.028
C-O   C=CC[O] + [CH2]C(C)=O                  3.422
C-C   [CH2]OCC=C + acetyl radical, C[C]=O    3.432
C-H   C=C[CH]OCC(C)=O + hydrogen atom, [H]   3.508
C-H   C=CCO[CH]C(C)=O + hydrogen atom, [H]   3.650
C-C   C=CCOC[C]=O + methyl radical, [CH3]    3.661
C-H   [CH2]C(=O)COCC=C + hydrogen atom, [H]  4.151
C-C   vinyl radical, [CH]=C + [CH2]OCC(C)=O  4.222
C-H   C=[C]COCC(C)=O + hydrogen atom, [H]    4.744
C-H   [CH]=CCOCC(C)=O + hydrogen atom, [H]   4.830